# Calculated conformers of NC(=O)[C@H]1NC(=O)[C@H]1CO (isolated molecules, atoms numbered as in the SMILES, hydrogens last, ±0.4 kJ/mol)

conformer: shape | relative energy (kJ/mol)
1: H11-N1-C2-O3 170°; N1-C2-C4-N5 7°; C6-C8-C9-O10 179°; C8-C9-O10-H18 -65°; hydrogen bond O10-H···O3 2.03 Å | 0.0
2: H11-N1-C2-O3 -160°; N1-C2-C4-N5 -164°; C6-C8-C9-O10 177°; C8-C9-O10-H18 170°; hydrogen bond N1-H···O10 2.05 Å | 6.1
3: H11-N1-C2-O3 11°; N1-C2-C4-N5 -25°; C6-C8-C9-O10 29°; C8-C9-O10-H18 -71°; hydrogen bond N1-H···O10 2.20 Å | 6.8